# Computed electron affinities of radicals (gas phase, 298.15 K, ±0.5 kcal/mol)

radical                               anion                                  electron affinity (kcal/mol)
[CH2]C(=O)OCSCN                       [CH2-]C(=O)OCSCN                       48.8
[CH2]C(=O)OCSCS(C)(=O)=O              [CH2-]C(=O)OCSCS(C)(=O)=O              54.1
CC(=O)OCS[CH]S(C)(=O)=O               CC(=O)OCS[CH-]S(C)(=O)=O               58.5
[CH2]S(=O)(=O)CSCOC(C)=O              [CH2-]S(=O)(=O)CSCOC(C)=O              59.1
[CH2]C(=O)OCSC[N+](=O)[O-]            [CH2-]C(=O)OCSC[N+](=O)[O-]            57.2
[CH2]C(=O)OCSCc1ccc([N+](=O)[O-])cc1  [CH2-]C(=O)OCSCc1ccc([N+](=O)[O-])cc1  58.0
[CH2]C(=O)OCSCc1ccncc1                [CH2-]C(=O)OCSCc1ccncc1                53.9